Geometry (calculated, isolated molecules, Å, at the energy minimum):

24
C7H15NO
C -0.258 -0.352 -0.632
H 1.549 -1.908 -2.006
C 0.790 -1.421 -2.620
H 2.036 0.966 -2.873
H -1.786 0.488 3.984
C 1.557 0.849 -1.900
H -2.054 -0.197 1.223
H -0.154 -0.043 4.473
H -1.099 -1.040 -0.748
C -0.351 0.391 2.390
H -1.947 1.509 1.580
H -0.397 0.365 -2.627
H -0.006 1.519 0.091
O 0.830 0.604 2.230
H 0.487 -0.849 0.007
C 0.366 -0.097 -1.997
H -0.054 -2.104 -2.717
H 1.215 -1.265 -3.612
C -1.355 0.641 1.271
H 1.264 1.843 -1.563
H 2.300 0.459 -1.202
N -0.778 0.873 -0.031
C -0.913 -0.098 3.699
H -1.242 -1.132 3.583
SMILES: CC(=O)CNCC(C)C